# Calculated bond lengths and angles (gas phase, atoms numbered as in the SMILES, hydrogens last)

## CC[C@H]1[C@H](/C=N\O)[C@@H]1[C@@H](C)c1ccccc1

bond: length (Å)
- C1-C2: 1.524
- C2-C3: 1.505
- C3-C4: 1.514
- C4-C5: 1.468
- C5=N6: 1.278
- N6-O7: 1.407
- C4-C8: 1.524
- C8-C9: 1.513
- C9-C10: 1.526
- C9-C11: 1.512
- C11:C12: 1.397
- C12:C13: 1.390
- C13:C14: 1.392
- C14:C15: 1.389
- C15:C16: 1.392
- C8-C3: 1.488
- C16:C11: 1.394
- C1-H17: 1.089
- C1-H18: 1.090
- C1-H19: 1.090
- C2-H20: 1.093
- C2-H21: 1.092
- C3-H22: 1.086
- C4-H23: 1.079
- C5-H24: 1.083
- O7-H25: 0.959
- C8-H26: 1.086
- C9-H27: 1.093
- C10-H28: 1.090
- C10-H29: 1.089
- C10-H30: 1.090
- C12-H31: 1.082
- C13-H32: 1.081
- C14-H33: 1.081
- C15-H34: 1.081
- C16-H35: 1.083

angle: value (degrees)
- C1-C2-C3: 111.4
- C2-C3-C4: 120.7
- C2-C3-C8: 120.1
- C4-C3-C8: 61.0
- C3-C4-C5: 119.1
- C3-C4-C8: 58.7
- C5-C4-C8: 120.0
- C4-C5-N6: 127.3
- C5-N6-O7: 111.3
- C4-C8-C9: 122.2
- C4-C8-C3: 60.3
- C9-C8-C3: 121.4
- C8-C9-C10: 111.0
- C8-C9-C11: 108.9

## CC[C@H]1[C@@H](CCO)CN[C@H]1Cl

bond: length (Å)
- C1-C2: 1.523
- C2-C3: 1.519
- C3-C4: 1.556
- C4-C5: 1.525
- C5-C6: 1.518
- C6-O7: 1.418
- C4-C8: 1.544
- C8-N9: 1.462
- N9-C10: 1.406
- C10-Cl11: 1.870
- C10-C3: 1.524
- C1-H12: 1.089
- C1-H13: 1.090
- C1-H14: 1.091
- C2-H15: 1.092
- C2-H16: 1.089
- C3-H17: 1.094
- C4-H18: 1.092
- C5-H19: 1.092
- C5-H20: 1.093
- C6-H21: 1.089
- C6-H22: 1.096
- O7-H23: 0.959
- C8-H24: 1.088
- C8-H25: 1.095
- N9-H26: 1.009
- C10-H27: 1.084

angle: value (degrees)
- C1-C2-C3: 112.2
- C2-C3-C4: 117.3
- C2-C3-C10: 116.7
- C4-C3-C10: 103.3
- C3-C4-C5: 115.5
- C3-C4-C8: 104.2
- C5-C4-C8: 111.6
- C4-C5-C6: 111.4
- C5-C6-O7: 112.7
- C4-C8-N9: 104.0
- C8-N9-C10: 107.3
- N9-C10-Cl11: 112.2
- N9-C10-C3: 103.3
- Cl11-C10-C3: 110.3